Dissociation curves, calculated (isolated molecules, molecules kept rigid in the shapes that they have in contact, zero with the same shapes far apart, from a machine-learned potential, ±0.4 kJ/mol):

**C=C(C)[SiH2]CCl and c1cc[nH]c1, Cl···N**

distance (Å): energy (kJ/mol)
2.96: -15
3.16: -25
3.36: -28
3.56: -26
3.76: -23
4.06: -19
4.36: -15
4.86: -9
5.36: -6
6.36: -3
7.36: -2
9.36: -1

**C and C=O, C···C**

3.26: -1
3.46: -4
3.66: -5
3.86: -4
4.06: -4
4.36: -3
4.66: -2
5.16: -1
5.66: -1
6.66: 0
7.66: 0
9.66: 0

**C[S@@](=O)C1CC1 and ClC(Cl)Cl, O···H**

1.60: -13
1.80: -30
2.00: -34
2.20: -32
2.40: -28
2.70: -21
3.00: -16
3.50: -10
4.00: -6
5.00: -3
6.00: -2
8.00: -1

**CS[C@@H]1C=C1Br and CC#N, S···C**

3.11: -15
3.31: -23
3.51: -25
3.71: -24
3.91: -21
4.21: -17
4.51: -14
5.01: -9
5.51: -6
6.51: -3
7.51: -2
9.51: -1

**C[P@@H]C(F)(F)F and c1ccoc1, P···C**

3.06: -6
3.26: -13
3.46: -15
3.66: -14
3.86: -12
4.16: -9
4.46: -7
4.96: -4
5.46: -3
6.46: -1
7.46: -1
9.46: 0

**C/N=C(/C)[SiH3] and C#N, N···H**

1.67: -15
1.87: -27
2.07: -29
2.27: -28
2.47: -25
2.77: -19
3.07: -15
3.57: -10
4.07: -6
5.07: -3
6.07: -2
8.07: -1